## Computed electron affinities of radicals (isolated molecules, 298.15 K, from a machine-learned potential, ±0.4 kcal/mol)

radical: anion, electron affinity (kcal/mol)
- FC1=NN=C[N]1: Fc1nnc[n-]1, 82.7